Electron affinities of radicals (calculated, isolated molecules, 298.15 K, ±0.5 kcal/mol)

radical: anion | electron affinity (kcal/mol)
- O=C1[N]C(=O)C(CF)N1: O=C1[N-]C(=O)C(CF)N1 | 98.2
- O=C1N[C](CF)C(=O)N1: O=c1[nH]c(=O)[c-](CF)[nH]1 | 50.1
- O=C1[N]C(CF)C(=O)N1: O=C1[N-]C(CF)C(=O)N1 | 78.6
- O=C1[N]C(=O)C(Cl)N1: O=C1[N-]C(=O)C(Cl)N1 | 101.8
- O=C1N[C](Cl)C(=O)N1: O=c1[nH]c(=O)[c-](Cl)[nH]1 | 46.8
- O=C1[N]C(=O)C(F)N1: O=C1[N-]C(=O)C(F)N1 | 99.7
- O=C1N[C](F)C(=O)N1: O=c1[nH]c(=O)[c-](F)[nH]1 | 43.9
- O=C1[N]C(F)C(=O)N1: O=C1[N-]C(F)C(=O)N1 | 87.5
- O=C[C]1NC(=O)NC1=O: O=C[c-]1[nH]c(=O)[nH]c1=O | 64.7
- O=CC1[N]C(=O)NC1=O: O=CC1[N-]C(=O)NC1=O | 86.3
- O=CC1NC(=O)[N]C1=O: O=CC1NC(=O)[N-]C1=O | 101.8
- [C]#CCC1CC(=O)N1: [C-]#CCC1CC(=O)N1 | 77.4
- C#CCC1[CH]C(=O)N1: C#CCC1[CH-]C(=O)N1 | 44.5
- C#CCC1CC(=O)[N]1: C#CCC1CC(=O)[N-]1 | 68.9
- C=C(C)C1NC(=O)[C]1N: C=C(C)C1NC(=O)[C-]1N | 30.4
- C=C[C]1C(=O)NC1C#N: C=C[C-]1C(=O)NC1C#N | 55.3
- C=CC1C(=O)[N]C1C#N: C=CC1C(=O)[N-]C1C#N | 84.2
- C=CC1[C](C#N)NC1=O: C=CC1C(=O)N[C-]1C#N | 41.3
- C=CC1[CH]C(=O)N1: C=CC1[CH-]C(=O)N1 | 43.9
- C=CC1CC(=O)[N]1: C=CC1CC(=O)[N-]1 | 67.1
- C=CCC1[CH]C(=O)N1: C=CCC1[CH-]C(=O)N1 | 42.4
- C=CCC1CC(=O)[N]1: C=CCC1CC(=O)[N-]1 | 66.3
- C=CCC1NC(=O)[C]1N: C=CCC1NC(=O)[C-]1N | 30.4
- C=CCC1NC(=O)C1[NH]: C=CCC1NC(=O)C1[NH-] | 33.4
- CC#CC1[CH]C(=O)N1: CC#CC1[CH-]C(=O)N1 | 43.7
- CC#CC1CC(=O)[N]1: CC#CC1CC(=O)[N-]1 | 67.9
- CC#CC1[N]C(=O)C1C: CC#CC1[N-]C(=O)C1C | 67.6
- CC#CC1NC(=O)[C]1C: CC#CC1NC(=O)[C-]1C | 38.4